Proton affinities, computed (gas phase, 298.15 K, ±0.6 kcal/mol)

**CSc1cccc(C(N)=O)c1**

{"ion_formed": "CSc1cccc(C(N)=[OH+])c1", "atom": "O", "proton_affinity_kcal_per_mol": 214.1}
{"ion_formed": "C[SH+]c1cccc(C(N)=O)c1", "atom": "S", "proton_affinity_kcal_per_mol": 199.8}

**Cc1ccc(CSC(=O)Cc2ccncc2)cc1**

{"ion_formed": "Cc1ccc(CSC(=O)Cc2cc[nH+]cc2)cc1", "atom": "N", "proton_affinity_kcal_per_mol": 228.9}
{"ion_formed": "Cc1ccc(CSC(=[OH+])Cc2ccncc2)cc1", "atom": "O", "proton_affinity_kcal_per_mol": 205.2}
{"ion_formed": "Cc1ccc(C[SH+]C(=O)Cc2ccncc2)cc1", "atom": "S", "proton_affinity_kcal_per_mol": 195.0}

**NC(=O)c1cccc2cc(C3CC3)[nH]c12**

{"ion_formed": "NC(=[OH+])c1cccc2cc(C3CC3)[nH]c12", "atom": "O", "proton_affinity_kcal_per_mol": 212.9}